Computed reaction enthalpies from bond strengths (gas phase, 298.15 K, bond dissociation enthalpies in kJ/mol, ±2 kJ/mol)

CC(=O)Oc1cocc1C(C)=O + N (ammonia) -> CC(=O)Oc1cocc1N + CC=O (acetaldehyde): ΔH 65.4 kJ/mol
  broken: C-C in CC(=O)Oc1cocc1C(C)=O 442.3, N-H in N (ammonia) 448.6
  formed: C-N in CC(=O)Oc1cocc1N 452.6, C-H in CC=O (acetaldehyde) 372.9

CC(=O)Oc1cocc1C(C)C + F (hydrogen fluoride) -> CF (fluoromethane) + CCc1cocc1OC(C)=O: ΔH 65.0 kJ/mol
  broken: C-C in CC(=O)Oc1cocc1C(C)C 325.7, F-H in F (hydrogen fluoride) 570.3
  formed: C-F in CF (fluoromethane) 461.5, C-H in CCc1cocc1OC(C)=O 369.5